# Electron affinities of radicals, computed (isolated molecules, 298.15 K, machine-learned potential, ±0.4 kcal/mol)

radical: anion, electron affinity (kcal/mol)
- [NH]BCBr: [NH-]BCBr, 61.3
- NC(=O)[CH]BCCl: NC(=O)[CH-]BCCl, 70.7